Calculated bond strengths of NCCO[SiH3] (isolated molecules, 298.15 K, machine-learned potential, ±1.7 kJ/mol):

| bond | radicals formed | bond dissociation enthalpy (kJ/mol) |
| --- | --- | --- |
| C-N | amino radical ([NH2]) + [CH2]CO[SiH3] | 366.0 |
| C-C | [CH2]N + [CH2]O[SiH3] | 340.4 |
| C-O | [CH2]CN + [O][SiH3] | 409.1 |
| O-Si | NCC[O] + [SiH3] | 470.6 |
| N-H | [NH]CCO[SiH3] + hydrogen atom ([H]) | 419.6 |
| C-H | N[CH]CO[SiH3] + hydrogen atom ([H]) | 382.5 |
| C-H | NC[CH]O[SiH3] + hydrogen atom ([H]) | 398.2 |
| Si-H | NCCO[SiH2] + hydrogen atom ([H]) | 388.4 |